# Conformers of C=C[C@H](OC(=O)CBr)[Si](C)(C)C, computed (gas phase, atoms numbered as in the SMILES, hydrogens last, ±0.004 eV)

| conformer | shape | relative energy (eV) |
| --- | --- | --- |
| 1 | C1-C2-C3-O4 10°; C2-C3-O4-C5 142°; C3-O4-C5-O6 -4°; O4-C5-C7-Br8 -74°; C2-C3-Si9-C10 63° | 0.000 |
| 2 | C1-C2-C3-O4 6°; C2-C3-O4-C5 130°; C3-O4-C5-O6 4°; O4-C5-C7-Br8 74°; C2-C3-Si9-C10 61° | 0.034 |
| 3 | C1-C2-C3-O4 -134°; C2-C3-O4-C5 110°; C3-O4-C5-O6 -1°; O4-C5-C7-Br8 -77°; C2-C3-Si9-C10 -61° | 0.040 |
| 4 | C1-C2-C3-O4 9°; C2-C3-O4-C5 136°; C3-O4-C5-O6 1°; O4-C5-C7-Br8 -177°; C2-C3-Si9-C10 59° | 0.068 |
| 5 | C1-C2-C3-O4 -129°; C2-C3-O4-C5 88°; C3-O4-C5-O6 5°; O4-C5-C7-Br8 -161°; C2-C3-Si9-C10 57° | 0.089 |